# Geometry and vibrations, calculated (isolated molecules, Å, at the energy minimum)

## O=C(O)[C@H]1CS[C@]2(CCCCn3cncn3)CC[C@@H](O)O[C@@H]2C1, C15H23N3O4S

Frequencies (harmonic, cm-1): 17, 20, 28, 36, 44, 59, 75, 97, 113, 120, 140, 157, 171, 205, 210, 219, 255, 279, 311, 343, 345, 349, 372, 380, 408, 428, 455, 484, 489, 502, 579, 601, 627, 643, 662, 670, 692, 704, 717, 743, 765, 783, 806, 822, 854, 860, 866, 879, 905, 908, 933, 953, 970, 982, 1018, 1030, 1038, 1058, 1060, 1072, 1077, 1082, 1087, 1110, 1134, 1138, 1142, 1150, 1169, 1171, 1190, 1212, 1222, 1236, 1254, 1264, 1272, 1289, 1292, 1299, 1301, 1309, 1329, 1342, 1347, 1352, 1357, 1358, 1369, 1380, 1386, 1389, 1401, 1408, 1409, 1421, 1428, 1460, 1469, 1481, 1486, 1488, 1494, 1498, 1501, 1506, 1516, 1552, 1810, 3019, 3029, 3033, 3039, 3040, 3041, 3054, 3054, 3058, 3063, 3065, 3078, 3079, 3088, 3094, 3105, 3116, 3116, 3120, 3261, 3272, 3770, 3830
Zero-point energy: 1017 kJ/mol
Entropy at 298.15 K (vibrations below 60 cm^-1 counted as 60): 654.0 J/(mol K)
Rotational constants (GHz): 0.327, 0.106, 0.092

46
C15H23N3O4S
H -1.174 4.598 3.492
C 0.655 -1.318 -0.635
C -0.614 -1.112 -1.480
H -1.594 -2.341 0.766
C -0.780 1.788 3.159
H 1.190 0.760 -0.355
S 2.098 -1.645 -1.707
H 1.079 -3.415 -0.254
C 0.570 0.747 -4.651
C -1.533 -3.256 -1.152
N 0.528 2.393 5.118
C 0.761 3.544 5.728
H 0.869 -2.464 1.201
O -2.925 -3.089 -1.056
H 1.173 1.011 2.788
H -1.294 -4.241 -1.557
H -1.063 -4.010 0.794
H -0.369 0.919 -2.114
H -0.454 -0.598 1.831
H -1.481 -0.023 -3.081
N -0.315 2.759 4.126
N 0.130 4.620 5.192
H 1.863 -0.342 0.822
H 1.403 3.603 6.589
H 1.303 1.143 -6.323
H 0.663 2.238 1.639
H 2.756 -0.477 -3.622
H -1.611 2.242 2.621
H 0.457 -1.284 -4.058
O 1.349 0.407 -5.700
C -0.971 -3.072 0.249
O -0.974 -2.350 -2.078
C 1.961 -0.303 -2.899
C 0.591 -0.313 -3.578
C -0.520 -0.061 -2.570
H -3.298 -3.255 -1.925
C -0.533 4.081 4.186
C 0.482 -2.618 0.193
O -0.031 1.789 -4.604
H -1.159 0.928 3.709
C 0.323 1.365 2.202
C 0.953 -0.109 0.264
H -1.422 -0.803 -0.810
H -1.035 0.624 0.714
C -0.148 0.276 1.249
H 2.141 0.663 -2.423

## FC(F)[C@H]1O[C@H]1Cl, C3H3ClF2O

Frequencies (harmonic, cm-1): 57, 137, 209, 372, 401, 423, 561, 601, 725, 874, 947, 1076, 1116, 1131, 1139, 1192, 1277, 1322, 1372, 1381, 1510, 3143, 3161, 3194
Zero-point energy: 163 kJ/mol
Entropy at 298.15 K (vibrations below 60 cm^-1 counted as 60): 347.1 J/(mol K)
Rotational constants (GHz): 3.768, 1.436, 1.190

10
C3H3ClF2O
H -1.444 0.384 0.697
F 0.421 -0.778 2.127
H 1.349 -0.914 0.370
C -0.196 0.858 -1.057
F -0.316 -2.015 0.485
C -0.458 0.285 0.257
Cl 1.006 0.177 -2.131
H -0.974 1.359 -1.613
C 0.343 -0.867 0.778
O 0.269 1.512 0.088

## FC(F)[C@H]1O[C@@H]1Cl, C3H3ClF2O

Frequencies (harmonic, cm-1): 68, 140, 190, 305, 381, 462, 552, 645, 828, 864, 935, 1012, 1119, 1127, 1147, 1187, 1273, 1305, 1383, 1424, 1487, 3106, 3170, 3212
Zero-point energy: 163 kJ/mol
Entropy at 298.15 K (vibrations below 60 cm^-1 counted as 60): 347.6 J/(mol K)
Rotational constants (GHz): 4.760, 1.153, 1.065

10
C3H3ClF2O
F 0.937 -1.498 1.293
H 2.103 -0.363 0.146
O -0.044 1.240 -0.853
C 1.070 -0.704 0.203
H 0.111 0.963 1.257
C -1.137 0.449 -0.471
C 0.087 0.425 0.317
F 0.813 -1.453 -0.892
Cl -2.537 1.294 0.141
H -1.402 -0.354 -1.141

## O=C(Nc1ccncc1)N[C@H](Cc1cnn[nH]1)C[C@H]1CCS1, C14H18N6OS

Frequencies (harmonic, cm-1): 16, 21, 33, 51, 59, 73, 77, 89, 111, 112, 141, 172, 173, 232, 244, 257, 294, 348, 354, 371, 390, 422, 457, 473, 527, 538, 557, 562, 622, 647, 658, 674, 692, 716, 745, 755, 768, 777, 793, 827, 838, 846, 854, 876, 884, 917, 931, 975, 979, 993, 1004, 1006, 1007, 1012, 1043, 1068, 1087, 1089, 1095, 1108, 1116, 1122, 1133, 1160, 1170, 1208, 1218, 1228, 1243, 1250, 1257, 1261, 1274, 1291, 1310, 1317, 1320, 1338, 1359, 1368, 1384, 1409, 1414, 1442, 1458, 1485, 1488, 1497, 1505, 1523, 1539, 1559, 1615, 1638, 1646, 1771, 3019, 3054, 3056, 3059, 3068, 3087, 3094, 3110, 3116, 3155, 3168, 3175, 3186, 3262, 3262, 3550, 3575, 3626
Zero-point energy: 852 kJ/mol
Entropy at 298.15 K (vibrations below 60 cm^-1 counted as 60): 622.5 J/(mol K)
Rotational constants (GHz): 0.540, 0.113, 0.101

40
C14H18N6OS
C 2.739 -3.700 0.402
C 2.791 -2.561 1.203
C 0.707 -1.452 0.411
H -1.071 3.260 -1.704
H 3.928 -1.589 2.761
H 2.031 -0.770 1.808
C 4.776 -3.471 2.191
H -1.469 1.993 0.533
H 0.565 0.525 0.869
S -3.398 2.305 -1.794
H -5.733 2.549 -1.159
C -3.334 1.287 -0.248
H 2.413 0.993 -1.432
H -4.852 4.052 -0.794
H -1.447 0.642 -2.329
C 3.841 -2.454 2.117
N 0.011 -0.279 0.611
N 0.897 3.789 -1.486
H 3.713 -5.547 -0.047
H -2.201 0.666 1.422
C -4.794 2.968 -0.807
N -0.121 2.925 -1.615
N 4.746 -4.572 1.434
H -3.652 2.996 1.034
H -1.651 -0.912 -0.404
C 0.300 1.640 -1.612
C 1.662 1.763 -1.466
H -0.048 -0.386 -2.092
C -1.102 0.020 -0.277
H 5.594 -3.398 2.896
C -4.256 2.293 0.461
H -3.842 0.341 -0.443
O 0.308 -2.343 -0.312
H 1.950 -3.839 -0.315
N 1.988 3.083 -1.393
C -0.599 0.453 -1.668
H -5.005 1.853 1.118
N 1.875 -1.511 1.146
C -1.997 1.042 0.415
C 3.736 -4.655 0.566